**Computed geometry (gas phase, Å, at the energy minimum)**

28
C11H15NO
H -1.170 -0.930 3.738
C 0.925 2.300 0.960
C 0.480 1.247 -0.060
H -0.381 -0.503 -2.207
C -0.420 0.062 1.996
H -1.399 2.269 -0.405
C -1.093 -2.223 0.623
H 1.412 3.117 0.428
H -0.897 1.301 -1.783
H 2.197 1.732 -1.274
H -0.165 0.941 2.565
C -0.534 1.940 -0.982
C -0.991 -1.008 2.675
H -0.076 2.818 -1.439
H 2.469 0.391 -0.157
C -0.321 -1.335 -1.517
H 1.553 0.137 -1.637
H 1.639 1.892 1.675
C -0.164 0.032 0.621
O 0.002 -2.452 -3.380
H 0.083 2.722 1.509
H 0.191 -3.365 -3.608
C -0.517 -1.151 -0.069
C 1.743 0.843 -0.834
C -1.328 -2.163 1.986
N -0.099 -2.504 -1.982
H -1.777 -3.002 2.498
H -1.358 -3.106 0.060

Structure: CC(C)(C)c1ccccc1/C=N/O

12
C3H6O2S
H -0.085 2.253 -0.409
S 1.218 1.969 -0.287
C -1.240 -0.715 0.755
O 0.653 -0.466 -1.291
H -1.092 -1.015 -1.092
C 0.983 0.173 -0.065
H 1.126 -0.015 -1.993
C -0.048 -0.142 0.963
H -1.911 -0.880 1.586
O -1.765 -1.147 -0.409
H 0.193 0.146 1.975
H 1.969 -0.161 0.268

Structure: O/C=C\[C@@H](O)S